Proton affinities (computed, gas phase, 298.15 K, ±0.5 kcal/mol)

**O=C(O)OC[N+](=O)[O-]**

ion formed,atom,proton affinity (kcal/mol)
O=[N+]([O-])COC(O)=[OH+],O,179.7
O=C([OH2+])OC[N+](=O)[O-],O,154.8

**O=C(O)OC[SiH3]**

ion formed,atom,proton affinity (kcal/mol)
OC(=[OH+])OC[SiH3],O,193.1
O=C(O)[OH+]C[SiH3],O,171.9
O=C([OH2+])OC[SiH3],O,167.4

**O=C(O)OCc1ccc(C(F)(F)F)cc1**

ion formed,atom,proton affinity (kcal/mol)
OC(=[OH+])OCc1ccc(C(F)(F)F)cc1,O,192.4
O=C(O)[OH+]Cc1ccc(C(F)(F)F)cc1,O,173.2
O=C([OH2+])OCc1ccc(C(F)(F)F)cc1,O,168.0

**O=C(O)OCc1ccco1**

ion formed,atom,proton affinity (kcal/mol)
OC(=[OH+])OCc1ccco1,O,198.1
O=C([OH2+])OCc1ccco1,O,172.7

**O=C(O)OCc1ccncc1**

ion formed,atom,proton affinity (kcal/mol)
O=C(O)OCc1cc[nH+]cc1,N,224.1
OC(=[OH+])OCc1ccncc1,O,191.9
O=C(O)[OH+]Cc1ccncc1,O,172.1
O=C([OH2+])OCc1ccncc1,O,167.1

**C#CCCOC(=O)OC**

ion formed,atom,proton affinity (kcal/mol)
C#CCCOC(=[OH+])OC,O,200.7
C#CCC[OH+]C(=O)OC,O,182.7
C#CCCOC(=O)[OH+]C,O,177.3